# Geometry (calculated, isolated molecules, Å, at the energy minimum)

23
C11H5F3N2O2
N -1.269 -0.391 2.905
C 0.888 -4.313 3.258
O 0.056 -3.385 3.850
C -0.535 -0.717 1.868
C -0.247 -2.289 3.152
C 0.596 1.155 -2.503
F 1.021 -5.285 4.132
C 0.048 3.151 -3.736
H 1.341 1.596 -4.460
C -0.336 0.789 -0.271
C -0.207 1.591 -1.443
F 0.364 -4.794 2.148
C -0.879 2.814 -1.538
C 0.720 1.936 -3.644
H -1.272 4.531 -2.753
C -0.750 3.588 -2.683
O -1.070 -1.472 3.788
H -1.496 3.145 -0.715
H 0.145 3.754 -4.627
C -0.443 0.109 0.723
F 2.073 -3.802 2.991
H 1.113 0.210 -2.421
N 0.137 -1.922 1.981
SMILES: FC(F)(F)Oc1nc(C#Cc2ccccc2)no1

23
C7H7F3N2O3S
H -1.423 -1.790 1.891
H 0.457 -2.659 -2.120
S 2.855 -0.008 -1.103
C -0.350 -0.040 1.362
C 1.315 -0.895 -1.095
F -2.428 4.189 -1.125
H 2.684 0.619 0.069
F -3.328 2.517 -0.124
H 0.431 -0.335 -1.363
N 0.587 0.677 1.915
F -1.981 2.188 -1.765
H 1.894 -2.228 0.584
O 0.313 1.986 1.455
N -1.233 0.663 0.568
O -0.192 -2.232 0.365
C -0.423 -1.519 1.562
O -1.167 3.001 0.146
C -0.754 1.851 0.684
C 1.098 -2.024 -0.124
H 2.264 -2.779 -1.834
C 1.319 -2.337 -1.556
H 0.302 -1.797 2.332
C -2.239 2.953 -0.723
SMILES: FC(F)(F)Oc1nc(CO[C@H]2C[C@@H]2S)no1

11
C3ClF3N2O2
O -1.332 0.054 0.225
C -0.167 0.478 -0.262
F -0.943 -2.143 0.214
O -0.255 1.615 -0.928
N 1.064 1.896 -1.357
C -1.338 -1.124 0.949
Cl 3.393 0.737 -1.120
N 1.007 -0.050 -0.177
F -2.584 -1.309 1.318
C 1.728 0.882 -0.879
F -0.573 -1.036 2.017
SMILES: FC(F)(F)Oc1nc(Cl)no1

36
C14H12F3N5O2
H 1.563 -3.238 0.672
C -1.782 0.052 0.234
F 0.403 3.376 6.874
C 1.368 -2.662 -0.223
C -1.285 1.159 2.330
C 0.277 2.535 5.869
H -1.337 2.020 -0.518
N 1.046 -1.357 -0.014
H 0.462 -0.508 -5.695
H -1.746 -0.977 -0.118
N -1.164 0.065 1.548
C 0.865 -1.170 -2.388
C 1.278 -3.159 -3.746
F -0.092 1.357 6.334
N -2.128 2.139 2.089
O -0.677 3.079 5.041
C 0.668 -1.064 -4.792
C 1.012 -2.432 -4.878
H -0.284 -0.426 1.624
F 1.441 2.412 5.260
N 1.463 -3.285 -1.367
H 1.542 -4.205 -3.784
O -1.937 2.996 3.219
C -1.003 2.405 3.931
H -1.553 0.792 -1.759
H 0.843 1.112 0.120
C -1.115 0.986 -0.777
H 0.332 0.605 -3.514
C 0.805 -0.614 -1.078
N -0.536 1.293 3.487
H 0.823 1.463 -1.600
C 0.597 -0.441 -3.572
H -2.830 0.326 0.348
C 0.409 0.811 -0.832
H 1.066 -2.906 -5.848
C 1.205 -2.538 -2.478
SMILES: FC(F)(F)Oc1nc(NCCCc2ncnc3ccccc23)no1

17
C6H2F6N2O
F 0.314 -0.115 3.666
C -1.379 0.562 -3.011
O -0.395 1.127 -2.246
F 0.721 -2.068 2.860
F -1.116 -0.697 -3.320
C -0.403 -0.888 0.615
N -0.764 -0.441 -0.588
C 0.985 -0.768 2.710
F 2.286 -0.583 2.948
H -0.936 -1.750 0.992
F -2.565 0.621 -2.428
F -1.422 1.267 -4.124
H 2.036 1.330 1.274
C 1.234 0.812 0.766
C 0.607 -0.286 1.345
N 0.890 1.271 -0.431
C -0.092 0.607 -1.026
SMILES: FC(F)(F)Oc1ncc(C(F)(F)F)cn1